## Conformers, computed (gas phase, atoms numbered as in the SMILES, hydrogens last, ±0.1 kcal/mol)

### CCO[C@H](N)c1onnc1SCCO

| conformer | shape | ΔE (kcal/mol) |
| --- | --- | --- |
| 1 | C1-C2-O3-C4 178°; C2-O3-C4-N5 -166°; O3-C4-N5-H21 -55°; O3-C4-C6-O7 -161°; N9-C10-S11-C12 -92°; hydrogen bond N5-H···O14 2.19 Å; hydrogen bond O14-H···O3 1.94 Å | 0.00 |
| 2 | C1-C2-O3-C4 -175°; C2-O3-C4-N5 69°; O3-C4-N5-H21 -65°; O3-C4-C6-O7 -76°; N9-C10-S11-C12 -75°; hydrogen bond O14-H···N5 1.97 Å | 0.79 |
| 3 | C1-C2-O3-C4 174°; C2-O3-C4-N5 -171°; O3-C4-N5-H21 -61°; O3-C4-C6-O7 64°; N9-C10-S11-C12 -53° | 4.19 |
| 4 | C1-C2-O3-C4 -80°; C2-O3-C4-N5 -162°; O3-C4-N5-H21 -59°; O3-C4-C6-O7 47°; N9-C10-S11-C12 117°; hydrogen bond O14-H···N5 2.12 Å | 4.62 |

### FC(F)[P@H]CS

| conformer | shape | ΔE (kcal/mol) |
| --- | --- | --- |
| 1 | F1-C2-P4-C5 168°; C2-P4-C5-S6 73°; P4-C5-S6-H11 56° | 0.00 |
| 2 | F1-C2-P4-C5 46°; C2-P4-C5-S6 -166°; P4-C5-S6-H11 -58° | 0.30 |
| 3 | F1-C2-P4-C5 -71°; C2-P4-C5-S6 -61°; P4-C5-S6-H11 170° | 0.44 |
| 4 | F1-C2-P4-C5 168°; C2-P4-C5-S6 -164°; P4-C5-S6-H11 66° | 1.11 |
| 5 | F1-C2-P4-C5 -75°; C2-P4-C5-S6 87°; P4-C5-S6-H11 -60° | 1.16 |